# Computed bond dissociation enthalpy by substituent (gas phase, 298.15 K, machine-learned potential, ±0.4 kcal/mol)

{"substituent": "2-hydroxyethyl", "molecule": "NC(CBr)CCO", "product": "NC([CH]Br)CCO + [H]", "bond_dissociation_enthalpy_kcal_per_mol": 98.6}
{"substituent": "H", "molecule": "NCCBr", "product": "NC[CH]Br + [H]", "bond_dissociation_enthalpy_kcal_per_mol": 99.2}
{"substituent": "benzyl", "molecule": "NC(CBr)Cc1ccccc1", "product": "NC([CH]Br)Cc1ccccc1 + [H]", "bond_dissociation_enthalpy_kcal_per_mol": 99.3}
{"substituent": "fluoromethyl", "molecule": "NC(CF)CBr", "product": "NC([CH]Br)CF + [H]", "bond_dissociation_enthalpy_kcal_per_mol": 99.4}
{"substituent": "carbamoyl", "molecule": "NC(=O)C(N)CBr", "product": "NC(=O)C(N)[CH]Br + [H]", "bond_dissociation_enthalpy_kcal_per_mol": 99.6}
{"substituent": "aminomethyl", "molecule": "NCC(N)CBr", "product": "NCC(N)[CH]Br + [H]", "bond_dissociation_enthalpy_kcal_per_mol": 99.6}
{"substituent": "allyl", "molecule": "C=CCC(N)CBr", "product": "C=CCC(N)[CH]Br + [H]", "bond_dissociation_enthalpy_kcal_per_mol": 99.6}
{"substituent": "4-nitrophenyl", "molecule": "NC(CBr)c1ccc([N+](=O)[O-])cc1", "product": "NC([CH]Br)c1ccc([N+](=O)[O-])cc1 + [H]", "bond_dissociation_enthalpy_kcal_per_mol": 100.3}
{"substituent": "phenyl", "molecule": "NC(CBr)c1ccccc1", "product": "NC([CH]Br)c1ccccc1 + [H]", "bond_dissociation_enthalpy_kcal_per_mol": 100.6}
{"substituent": "cyano", "molecule": "N#CC(N)CBr", "product": "N#CC(N)[CH]Br + [H]", "bond_dissociation_enthalpy_kcal_per_mol": 101.0}